# Bond dissociation enthalpies (computed, gas phase, 298.15 K, from a machine-learned potential, ±0.5 kcal/mol)

## ClCNc1cccc(Br)c1

bond: radicals formed | bond dissociation enthalpy (kcal/mol)
- C-Cl: chlorine atom ([Cl]) + [CH2]Nc1cccc(Br)c1 | 78.3
- C-N: [CH2]Cl + [NH]c1cccc(Br)c1 | 75.3
- C-N: [NH]CCl + Brc1c[c]ccc1 | 102.8
- C-Br: ClCNc1c[c]ccc1 + bromine atom ([Br]) | 82.1
- C-H: Cl[CH]Nc1cccc(Br)c1 + hydrogen atom ([H]) | 94.9
- N-H: ClC[N]c1cccc(Br)c1 + hydrogen atom ([H]) | 92.8
- C-H: ClCNc1[c]ccc(Br)c1 + hydrogen atom ([H]) | 113.4
- C-H: ClCNc1c[c]cc(Br)c1 + hydrogen atom ([H]) | 112.8
- C-H: ClCNc1cc[c]c(Br)c1 + hydrogen atom ([H]) | 115.1
- C-H: ClCNc1[c]c(Br)ccc1 + hydrogen atom ([H]) | 114.1

## ClCNc1cccc(Cc2ccccc2)c1

- C-Cl: chlorine atom ([Cl]) + [CH2]Nc1cccc(Cc2ccccc2)c1 | 78.8
- C-N: [CH2]Cl + [NH]c1cccc(Cc2ccccc2)c1 | 74.8
- C-N: [NH]CCl + [c]1cccc(Cc2ccccc2)c1 | 103.1
- C-C: ClCNc1c[c]ccc1 + benzyl radical ([CH2]c1ccccc1) | 91.1
- C-C: [CH2]c1cccc(NCCl)c1 + phenyl radical ([c]1ccccc1) | 90.9
- C-H: Cl[CH]Nc1cccc(Cc2ccccc2)c1 + hydrogen atom ([H]) | 94.9
- N-H: ClC[N]c1cccc(Cc2ccccc2)c1 + hydrogen atom ([H]) | 91.8
- C-H: ClCNc1[c]ccc(Cc2ccccc2)c1 + hydrogen atom ([H]) | 113.6
- C-H: ClCNc1c[c]cc(Cc2ccccc2)c1 + hydrogen atom ([H]) | 112.6
- C-H: ClCNc1cc[c]c(Cc2ccccc2)c1 + hydrogen atom ([H]) | 113.6
- C-H: ClCNc1cccc([CH]c2ccccc2)c1 + hydrogen atom ([H]) | 82.4
- C-H: ClCNc1cccc(Cc2[c]cccc2)c1 + hydrogen atom ([H]) | 112.9
- C-H: ClCNc1cccc(Cc2c[c]ccc2)c1 + hydrogen atom ([H]) | 112.5
- C-H: ClCNc1cccc(Cc2cc[c]cc2)c1 + hydrogen atom ([H]) | 112.9
- C-H: ClCNc1[c]c(Cc2ccccc2)ccc1 + hydrogen atom ([H]) | 112.2

## ClCNc1cccc(Cl)c1

- C-Cl: chlorine atom ([Cl]) + [CH2]Nc1cccc(Cl)c1 | 78.3
- C-N: [CH2]Cl + [NH]c1cccc(Cl)c1 | 75.3
- C-N: [NH]CCl + Clc1c[c]ccc1 | 102.8
- C-Cl: ClCNc1c[c]ccc1 + chlorine atom ([Cl]) | 96.9
- C-H: Cl[CH]Nc1cccc(Cl)c1 + hydrogen atom ([H]) | 94.9
- N-H: ClC[N]c1cccc(Cl)c1 + hydrogen atom ([H]) | 92.8
- C-H: ClCNc1[c]ccc(Cl)c1 + hydrogen atom ([H]) | 113.5
- C-H: ClCNc1c[c]cc(Cl)c1 + hydrogen atom ([H]) | 112.9
- C-H: ClCNc1cc[c]c(Cl)c1 + hydrogen atom ([H]) | 115.5
- C-H: ClCNc1[c]c(Cl)ccc1 + hydrogen atom ([H]) | 114.6